## Electron affinities of radicals (calculated, gas phase, 298.15 K, machine-learned potential, ±2 kJ/mol)

radical,anion,electron affinity (kJ/mol)
CN(C)CNC(=O)[C](CO)CCN,CN(C)CNC(=O)[C-](CO)CCN,170
[O]Oc1ccc(C2CC2)cc1,[O-]Oc1ccc(C2CC2)cc1,187
CC(=N[O])c1ccc(C#N)cc1,CC(=N[O-])c1ccc(C#N)cc1,234
[S]c1cccc2ccc(Cl)cc12,[S-]c1cccc2ccc(Cl)cc12,255
CN(C)C[N]C(=O)C(CO)CCN,CN(C)C[N-]C(=O)C(CO)CCN,317
[O]P(=O)(O)Oc1cccc(F)c1,O=P([O-])(O)Oc1cccc(F)c1,460